# Conformers (calculated, isolated molecules, atoms numbered as in the SMILES, hydrogens last, ±0.4 kJ/mol)

## O=[N+]([O-])c1cc2ccncc2nc1Oc1cccnc1

| conformer | shape | relative energy (kJ/mol) |
| --- | --- | --- |
| 1 | O1-N2-C4-C5 135°; N12-C13-O14-C15 -1°; C13-O14-C15-C16 -113° | 0.00 |
| 2 | O1-N2-C4-C5 41°; N12-C13-O14-C15 5°; C13-O14-C15-C16 -102° | 0.10 |
| 3 | O1-N2-C4-C5 -133°; N12-C13-O14-C15 2°; C13-O14-C15-C16 -72° | 0.20 |

## O=[N+]([O-])c1cc2nc(Br)nnc2nc1/C=N/c1ccccc1

| conformer | shape | relative energy (kJ/mol) |
| --- | --- | --- |
| 1 | O1-N2-C4-C5 -65°; N13-C14-C15-N16 160°; C15-N16-C17-C18 37° | 0.00 |
| 2 | O1-N2-C4-C5 85°; N13-C14-C15-N16 -177°; C15-N16-C17-C18 146° | 0.98 |
| 3 | O1-N2-C4-C5 145°; N13-C14-C15-N16 -32°; C15-N16-C17-C18 142° | 16.91 |